Calculated conformers (gas phase, atoms numbered as in the SMILES, hydrogens last, machine-learned potential, ±0.4 kJ/mol)

CS(=O)(=O)/C(Cc1ccc([N+](=O)[O-])cc1)=N\O

conformer	shape	relative energy (kJ/mol)
1	C1-S2-C5-C6 -115°; S2-C5-C6-C7 81°; C5-C6-C7-C8 -104°; C9-C10-N11-O12 -179°; C5-N16-O17-H27 177°	0.0
2	C1-S2-C5-C6 -134°; S2-C5-C6-C7 -72°; C5-C6-C7-C8 -74°; C9-C10-N11-O12 178°; C5-N16-O17-H27 178°	3.0
3	C1-S2-C5-C6 -129°; S2-C5-C6-C7 -174°; C5-C6-C7-C8 86°; C9-C10-N11-O12 -179°; C5-N16-O17-H27 177°	8.2

O=S(=O)(Nc1nonc1NNCCO)c1nnno1

conformer	shape	relative energy (kJ/mol)
1	O1-S2-N4-C5 169°; S2-N4-C5-N6 38°; N8-C9-N10-N11 -137°; C9-N10-N11-C12 -152°; N10-N11-C12-C13 70°; hydrogen bond N4-H···O14 1.84 Å	0.0
2	O1-S2-N4-C5 -36°; S2-N4-C5-N6 -27°; N8-C9-N10-N11 -141°; C9-N10-N11-C12 -135°; N10-N11-C12-C13 160°; hydrogen bond N4-H···O14 1.90 Å	1.8
3	O1-S2-N4-C5 175°; S2-N4-C5-N6 51°; N8-C9-N10-N11 155°; C9-N10-N11-C12 145°; N10-N11-C12-C13 177°	6.2
4	O1-S2-N4-C5 176°; S2-N4-C5-N6 -177°; N8-C9-N10-N11 -4°; C9-N10-N11-C12 99°; N10-N11-C12-C13 -64°; hydrogen bond N10-H···O3 2.07 Å; hydrogen bond O14-H···N8 2.09 Å	6.3
5	O1-S2-N4-C5 -178°; S2-N4-C5-N6 20°; N8-C9-N10-N11 134°; C9-N10-N11-C12 104°; N10-N11-C12-C13 -155°; hydrogen bond N4-H···O14 1.81 Å	10.5

NC(=O)[C@H]1[C@H](/C(Br)=N\c2cnno2)CS[C@H]1NO

conformer	shape	relative energy (kJ/mol)
1	H19-N1-C2-O3 -5°; N1-C2-C4-C5 151°; C4-C5-C6-Br7 -53°; C6-N8-C9-C10 -138°; S15-C16-N17-O18 -162°	0.0
2	H19-N1-C2-O3 -7°; N1-C2-C4-C5 151°; C4-C5-C6-Br7 -52°; C6-N8-C9-C10 -113°; S15-C16-N17-O18 -162°	0.2
3	H19-N1-C2-O3 8°; N1-C2-C4-C5 -38°; C4-C5-C6-Br7 -52°; C6-N8-C9-C10 -128°; S15-C16-N17-O18 71°; hydrogen bond N1-H···O18 2.08 Å	10.6
4	H19-N1-C2-O3 167°; N1-C2-C4-C5 -179°; C4-C5-C6-Br7 -45°; C6-N8-C9-C10 -138°; S15-C16-N17-O18 -69°	11.9
5	H19-N1-C2-O3 167°; N1-C2-C4-C5 -178°; C4-C5-C6-Br7 -50°; C6-N8-C9-C10 -107°; S15-C16-N17-O18 -69°	12.2

NC(=O)[C@H]1[C@@H](NO)SC[C@H]1/C(Br)=N\c1cnno1

conformer	shape	relative energy (kJ/mol)
1	H19-N1-C2-O3 176°; N1-C2-C4-C5 140°; C4-C5-N6-O7 -175°; C5-N6-O7-H24 123°; C9-C10-C11-Br12 32°; hydrogen bond N6-H···O3 2.21 Å	0.0
2	H19-N1-C2-O3 174°; N1-C2-C4-C5 137°; C4-C5-N6-O7 -175°; C5-N6-O7-H24 124°; C9-C10-C11-Br12 8°; hydrogen bond N6-H···O3 2.24 Å	3.2
3	H19-N1-C2-O3 9°; N1-C2-C4-C5 38°; C4-C5-N6-O7 -82°; C5-N6-O7-H24 120°; C9-C10-C11-Br12 -7°	4.1

COc1ccsc1S(=O)(=O)N(C#N)c1c[nH]nn1

conformer	shape	relative energy (kJ/mol)
1	C1-O2-C3-C4 20°; S6-C7-S8-O9 131°; C7-S8-N11-C12 -97°; S8-N11-C14-C15 73°	0.0
2	C1-O2-C3-C4 -10°; S6-C7-S8-O9 -15°; C7-S8-N11-C12 -73°; S8-N11-C14-C15 77°	2.4

COCS(=O)(=O)NCNC(C)=O

conformer	shape	relative energy (kJ/mol)
1	C1-O2-C3-S4 90°; O2-C3-S4-O5 175°; C3-S4-N7-C8 -102°; S4-N7-C8-N9 -73°; N7-C8-N9-C10 -66°	0.0
2	C1-O2-C3-S4 -83°; O2-C3-S4-O5 -162°; C3-S4-N7-C8 -70°; S4-N7-C8-N9 78°; N7-C8-N9-C10 60°	2.4
3	C1-O2-C3-S4 -177°; O2-C3-S4-O5 -172°; C3-S4-N7-C8 99°; S4-N7-C8-N9 72°; N7-C8-N9-C10 66°	7.0
4	C1-O2-C3-S4 -87°; O2-C3-S4-O5 57°; C3-S4-N7-C8 -75°; S4-N7-C8-N9 -128°; N7-C8-N9-C10 -65°	9.4
5	C1-O2-C3-S4 -89°; O2-C3-S4-O5 59°; C3-S4-N7-C8 74°; S4-N7-C8-N9 146°; N7-C8-N9-C10 -74°	24.5